# Geometry (calculated, isolated molecules, Å, at the energy minimum)

## CC(=O)[C@@H]1CN[C@@](/C=C/O)(NO)C1, C8H14N2O3

Rotational constants (GHz): 1.208, 0.454, 0.404

27
CC(=O)[C@@H]1CN[C@@](/C=C/O)(NO)C1 C8H14N2O3
H -2.709 2.746 2.375
C -1.831 0.898 1.759
H 2.291 -0.936 0.659
H 0.553 1.113 0.714
C 0.641 -0.495 -0.734
H -1.743 -2.003 1.036
C 3.102 -0.189 -1.127
N -0.124 -1.675 -0.282
H -2.145 0.076 -0.183
H -3.302 2.126 0.813
C -0.909 -1.317 0.901
H 4.511 -0.588 0.090
H 1.007 -1.196 -2.588
H -1.130 -1.213 -2.056
C -2.428 2.246 1.454
C -1.353 0.097 0.569
H -1.710 2.855 0.903
O -1.721 0.486 2.894
O -0.804 -0.455 -2.573
C -0.087 0.695 -0.065
H 2.951 0.213 -2.117
H 0.482 -2.468 -0.124
H -0.324 -1.304 1.825
O 4.419 -0.233 -0.798
C 2.091 -0.574 -0.346
N 0.562 -0.371 -2.190
H -0.288 1.465 -0.804

## O=C(O)[C@@H](O)C(=O)OCCO, C5H8O6

Rotational constants (GHz): 1.883, 0.637, 0.524

19
O=C(O)[C@@H](O)C(=O)OCCO C5H8O6
H -1.999 1.526 -2.721
O 2.574 -0.521 2.030
O -2.478 1.606 -0.878
H 0.030 -1.355 2.138
O -1.082 1.457 -3.033
C -0.955 0.063 0.098
C -0.315 1.396 -1.945
H 2.490 0.281 1.509
C 2.001 -1.574 1.285
O 0.287 -0.186 0.456
O -1.911 -0.644 0.314
C 0.506 -1.428 1.163
H 2.218 -2.495 1.822
H 0.062 -2.245 0.598
H 2.444 -1.643 0.290
H -2.938 0.835 -0.513
C -1.114 1.389 -0.631
O 0.880 1.357 -1.976
H -0.698 2.180 -0.005

## ClCOc1ccccc1, C7H7ClO

Rotational constants (GHz): 3.433, 0.800, 0.692

16
ClCOc1ccccc1 C7H7ClO
C -1.633 0.866 -0.068
H -2.652 0.968 -1.953
C 1.912 -0.409 1.808
H 1.699 0.636 2.015
H -0.438 0.591 1.690
O 1.629 -0.759 0.506
C -0.512 0.416 0.628
H -0.890 -0.299 -3.154
C 0.471 -0.281 -0.063
C -1.777 0.618 -1.425
H 1.114 -1.099 -1.925
H 2.954 -0.646 1.981
Cl 0.976 -1.368 3.009
C -0.788 -0.095 -2.098
C 0.334 -0.545 -1.422
H -2.400 1.406 0.468